**Tautomeric equilibria (computed, isolated molecules, 298.15 K, ±0.02 eV)**

tautomer A: tautomer B | ΔH (A to B) (eV) | ΔG (A to B) (eV) | B at equilibrium (%)
- CC(C)(C)c1nccc(N)n1: CC(C)(C)c1nccc(=N)[nH]1 | 0.514 | 0.516 | <1
- CC(C)(C)c1nccc(N)n1: CC(C)(C)c1nc(=N)cc[nH]1 | 0.727 | 0.715 | <1
- CC(C)c1ccnc(-c2ccccc2)n1: CC(C)=C1C=CN=C(c2ccccc2)N1 | 0.822 | 0.781 | <1
- CC(C)c1ccnc(-c2ccccc2)n1: CC(C)=C1C=CNC(c2ccccc2)=N1 | 0.842 | 0.796 | <1
- CC(C)c1ccnc(C#N)n1: CC(C)=C1C=CN=C(C#N)N1 | 0.800 | 0.755 | <1
- CC(C)c1ccnc(C#N)n1: CC(C)=C1C=CNC(C#N)=N1 | 0.784 | 0.731 | <1
- CC(C)c1ccnc(C(=O)O)n1: CC(C)=C1C=CN=C(C(=O)O)N1 | 0.491 | 0.456 | <1
- CC(C)c1ccnc(C(=O)O)n1: C=C(C)C1=CC=NC(C(=O)O)N1 | 1.051 | 1.047 | <1
- CC(C)c1ccnc(C(=O)O)n1: C=C(C)C1=CC=NC(=C(O)O)N1 | 1.956 | 1.902 | <1
- CC(C)c1ccnc(C(=O)O)n1: CC(C)=C1C=CNC(C(=O)O)=N1 | 0.487 | 0.436 | <1
- CC(C)c1ccnc(C(C)(C)C)n1: CC(C)=C1C=CNC(C(C)(C)C)=N1 | 0.803 | 0.739 | <1
- CC(C)c1ccnc(C(C)(C)C)n1: CC(C)=C1C=CN=C(C(C)(C)C)N1 | 0.779 | 0.739 | <1
- CC(C)c1ccnc(F)n1: CC(C)=C1C=CNC(F)=N1 | 0.832 | 0.775 | <1
- CC(C)c1ccnc(N)n1: CC(C)=C1C=CNC(N)=N1 | 0.944 | 0.908 | <1
- CC(C)c1ccnc(N)n1: CC(C)c1ccnc(=N)[nH]1 | 0.753 | 0.746 | <1
- CC(C)c1ccnc(N)n1: CC(C)=C1C=CN=C(N)N1 | 0.906 | 0.865 | <1
- CC(C)c1ccnc(N)n1: CC(C)c1cc[nH]c(=N)n1 | 0.743 | 0.737 | <1
- CC(C)c1ccnc(O)n1: CC(C)c1cc[nH]c(=O)n1 | 0.121 | 0.109 | 1
- CC(C)c1ccnc(O)n1: CC(C)=C1C=CNC(=O)N1 | 0.169 | 0.109 | 1
- CC(C)c1ccnc(S(C)(=O)=O)n1: CC(C)=C1C=CN=C(S(C)(=O)=O)N1 | 0.639 | 0.598 | <1
- CC(C)c1ccnc(S(C)(=O)=O)n1: CC(C)=C1C=CNC(S(C)(=O)=O)=N1 | 0.627 | 0.571 | <1
- CC(C)c1ccnc(S)n1: CC(C)c1ccnc(=S)[nH]1 | 0.314 | 0.317 | <1
- CC(C)c1ccnc(S)n1: CC(C)=C1C=CNC(=S)N1 | 0.287 | 0.250 | <1
- CC(C)c1ccnc(S)n1: CC(C)c1cc[nH]c(=S)n1 | 0.290 | 0.294 | <1
- CC(C)c1ccnc(S)n1: CC(C)=C1C=CN=C(S)N1 | 0.816 | 0.761 | <1
- CC(C)c1nccc(C(N)=O)n1: CC(C)=C1N=CC=C(C(N)=O)N1 | 1.062 | 1.008 | <1
- CC(C)c1nccc(C(N)=O)n1: C=C(C)C1=NC=CC(C(N)=O)N1 | 1.284 | 1.263 | <1
- CC(C)c1nccc(C(N)=O)n1: C=C(C)C1=NC(=C(N)O)C=CN1 | 1.750 | 1.742 | <1
- CC(C)c1nccc(C(N)=O)n1: CC(C)=C1N=C(C(=N)O)C=CN1 | 1.410 | 1.386 | <1
- CC(C)c1nccc(Cc2ccccc2)n1: CC(C)=C1N=C(Cc2ccccc2)C=CN1 | 0.961 | 0.918 | <1
- CC(C)c1nccc(Cc2ccccc2)n1: CC(C)C1=NC(=Cc2ccccc2)C=CN1 | 0.706 | 0.697 | <1
- CC(C)c1nccc(Cc2ccccc2)n1: CC(C)C1=NC=CC(=Cc2ccccc2)N1 | 0.565 | 0.570 | <1
- CC(C)c1nccc(Cc2ccccc2)n1: CC(C)=C1N=CC=C(Cc2ccccc2)N1 | 0.953 | 0.918 | <1